# Bonds broken and formed (calculated, isolated molecules, 298.15 K, bond dissociation enthalpies in kcal/mol, from a machine-learned potential, ±0.5 kcal/mol)

CNC(=O)CN=[N+]=[N-] + [H][H] -> CN + [N-]=[N+]=NCC=O; broken N-C in CNC(=O)CN=[N+]=[N-] 98.5, H-H in [H][H] 104.1; formed N-H in CN 99.5, C-H in [N-]=[N+]=NCC=O 89.1; ΔH 202.6 - 188.6 = 14.0 kcal/mol